Heats of reaction (calculated, isolated molecules, 298.15 K, machine-learned potential, ±0.7 kcal/mol)

| reaction | type | heat of reaction (kcal/mol) |
| --- | --- | --- |
| COc1ccc(S)cc1 + chlorine (ClCl) = COc1ccc(S)c(Cl)c1 + hydrogen chloride (Cl) | chlorination of the aromatic ring | -29.3 |
| COc1ccc([N+](=O)[O-])cc1 + chlorine (ClCl) = COc1ccc([N+](=O)[O-])cc1Cl + hydrogen chloride (Cl) | chlorination of the aromatic ring | -26.3 |
| COc1ccc([Si](C)(C)C)cc1 + nitric acid (O[N+](=O)[O-]) = COc1ccc([Si](C)(C)C)cc1[N+](=O)[O-] + water (O) | nitration of the aromatic ring with nitric acid | -25.6 |